## Reaction enthalpies from bond strengths, computed (gas phase, 298.15 K, bond dissociation enthalpies in kcal/mol, machine-learned potential, ±0.5 kcal/mol)

CCc1ccc(CN)o1 + CCl → CC(C)c1ccc(CN)o1 + Cl
Broken: C-H in CCc1ccc(CN)o1 84.4, C-Cl in CCl 83.6
Formed: C-C in CC(C)c1ccc(CN)o1 73.7, H-Cl in Cl 103.0
ΔH = 168.0 - 176.7 = -8.7 kcal/mol